Enthalpies of isomers, calculated (gas phase, 298.15 K)

C13H20O2S (±0.7 kcal/mol)

isomer	ΔH relative to the lowest isomer listed (kcal/mol)
CC(=O)[C@@]12CCS[C@@H]3CCCOC[C@]31CC2	26.9
CC[C@@H]1CO[C@@H](CCCc2ccsc2)[C@@H]1O	15.1
CS(=O)(=O)CCCCCCc1ccccc1	5.1
CC(C)(C)CCc1cccc(S(C)(=O)=O)c1	2.8
CC(C)(C)c1cccc(CCS(C)(=O)=O)c1	0.0

C4H5NOS (±0.17 kcal/mol)

isomer	ΔH relative to the lowest isomer listed (kcal/mol)
N#C[C@@H]1SC[C@H]1O	0.6
N#C[C@@H]1SC[C@@H]1O	0.0

C6H8F2O (±0.19 kcal/mol)

isomer	ΔH relative to the lowest isomer listed (kcal/mol)
O=C1[C@@H](CF)CC[C@H]1F	0.7
O=C1[C@@H](CF)CC[C@@H]1F	0.0

C11H13F3N2O2S (±0.3 kcal/mol)

isomer	ΔH relative to the lowest isomer listed (kcal/mol)
CS[C@@]1(NC(C)=O)Oc2c[nH]cc2[C@@]1(C)C(F)(F)F	4.5
CS[C@@]1(NC(C)=O)Oc2c[nH]cc2[C@]1(C)C(F)(F)F	0.0

C9H19BN2O4 (±0.3 kcal/mol)

isomer	ΔH relative to the lowest isomer listed (kcal/mol)
CCO[C@@H]1C[C@@H]2CN[C@H](NO)[C@@H]2[C@@H]1B(O)O	3.3
CCO[C@@H]1C[C@@H]2CN[C@@H](NO)[C@@H]2[C@@H]1B(O)O	0.7
CCO[C@@H]1C[C@@H]2CN[C@@H](NO)[C@@H]2[C@H]1B(O)O	0.0

C4H4F4O2 (±0.2 kcal/mol)

isomer	ΔH relative to the lowest isomer listed (kcal/mol)
FCO/C=C/OC(F)(F)F	0.8
FCO/C=C\OC(F)(F)F	0.0